# Computed bonds broken and formed (gas phase, 298.15 K, bond dissociation enthalpies in kcal/mol, ±0.5 kcal/mol)

NCC=CC=NC(=O)O + F -> O=C(O)N=CC=CF + CN: ΔH 14.9 kcal/mol
  broken: C-C in NCC=CC=NC(=O)O 96.1, F-H in F 136.3
  formed: C-F in O=C(O)N=CC=CF 124.8, C-H in CN 92.7